Enthalpies of isomers (computed, isolated molecules, 298.15 K):

C6H11NO2S (±0.2 kcal/mol):

isomer: enthalpy above the lowest of these (kcal/mol)
CS[C@@H]1COC(=O)[C@H]1CN: 0.0
CS[C@@H]1COC(=O)[C@@H]1CN: 1.6

C5H9NO2 (±0.18 kcal/mol):

NC[C@@H](C=O)/C=C\O: 0.0
NC[C@@H](C=O)/C=C/O: 6.5

C3H5NO2S (±0.17 kcal/mol):

C/C(=C\S)[N+](=O)[O-]: 0.0
C/C(=C/S)[N+](=O)[O-]: 0.9

C9H14O2 (±0.2 kcal/mol):

C=C(/C=C/C(C)(C)C)C(=O)O: 0.0
C=C(/C=C\C(C)(C)C)C(=O)O: 6.0

C10H13F3O (±0.2 kcal/mol):

C=C(CO/C=C/C1CCC1)C(F)(F)F: 0.0
C=C(CO/C=C\C1CCC1)C(F)(F)F: 0.6

C3H6BBrF2O2 (±0.4 kcal/mol):

OB(O)[C@@H](Br)CC(F)F: 0.0
OB(O)C[C@@H](Br)C(F)F: 1.7

C12H11NO2 (±0.2 kcal/mol):

CCOC(=O)/C=C/c1ccc(C#N)cc1: 0.0
CCOC(=O)/C=C\c1ccc(C#N)cc1: 4.7

C7H10F2N2O2 (±0.2 kcal/mol):

CN(C)[C@@H]1C(=O)NC(=O)[C@H]1C(F)F: 0.0
CN(C)[C@@H]1C(=O)NC(=O)[C@@H]1C(F)F: 4.0